Enthalpies of homolysis, calculated (isolated molecules, 298.15 K, ±2 kJ/mol)

C=CC=CC(=O)c1ccc(C)cc1

bond: radicals formed, enthalpy of homolysis (kJ/mol)
C-H: [CH2]c1ccc(C(=O)C=CC=C)cc1 + [H], 371
C-C: [CH]=CC=C + Cc1ccc([C]=O)cc1, 406
C-H: C=[C]C=CC(=O)c1ccc(C)cc1 + [H], 406
C-C: C=CC=C[C]=O + Cc1cc[c]cc1, 408
C-H: C=C[C]=CC(=O)c1ccc(C)cc1 + [H], 429
C-C: C=CC=CC(=O)c1cc[c]cc1 + [CH3], 434
C-H: C=CC=[C]C(=O)c1ccc(C)cc1 + [H], 458
C-H: C=CC=CC(=O)c1[c]cc(C)cc1 + [H], 464
C-H: [CH]=CC=CC(=O)c1ccc(C)cc1 + [H], 469
C-H: C=CC=CC(=O)c1c[c]c(C)cc1 + [H], 471
C-C: [CH]=C + [CH]=CC(=O)c1ccc(C)cc1, 491

C=CC=CC(=O)c1ccccc1

C-C: C=CC=C[C]=O + [c]1ccccc1, 405
C-H: C=[C]C=CC(=O)c1ccccc1 + [H], 405
C-C: [CH]=CC=C + O=[C]c1ccccc1, 406
C-H: C=C[C]=CC(=O)c1ccccc1 + [H], 428
C-H: C=CC=[C]C(=O)c1ccccc1 + [H], 459
C-H: C=CC=CC(=O)c1[c]cccc1 + [H], 464
C-H: [CH]=CC=CC(=O)c1ccccc1 + [H], 469
C-H: C=CC=CC(=O)c1c[c]ccc1 + [H], 471
C-H: C=CC=CC(=O)c1cc[c]cc1 + [H], 472
C-C: [CH]=C + [CH]=CC(=O)c1ccccc1, 491

C=CC=CC(=O)c1cccs1

C-H: C=[C]C=CC(=O)c1cccs1 + [H], 407
C-C: [CH]=CC=C + O=[C]c1cccs1, 409
C-H: C=C[C]=CC(=O)c1cccs1 + [H], 430
C-C: C=CC=C[C]=O + [c]1cccs1, 434
C-H: C=CC=[C]C(=O)c1cccs1 + [H], 464
C-H: [CH]=CC=CC(=O)c1cccs1 + [H], 469
C-H: C=CC=CC(=O)c1[c]ccs1 + [H], 480
C-H: C=CC=CC(=O)c1c[c]cs1 + [H], 483
C-H: C=CC=CC(=O)c1cc[c]s1 + [H], 491
C-C: [CH]=C + [CH]=CC(=O)c1cccs1, 495

C=CC=CC(=O)c1ccncc1

C-C: C=CC=C[C]=O + [c]1ccncc1, 397
C-H: C=[C]C=CC(=O)c1ccncc1 + [H], 404
C-C: [CH]=CC=C + O=[C]c1ccncc1, 411
C-H: C=C[C]=CC(=O)c1ccncc1 + [H], 428
C-H: C=CC=CC(=O)c1c[c]ncc1 + [H], 450
C-H: C=CC=[C]C(=O)c1ccncc1 + [H], 456
C-H: C=CC=CC(=O)c1[c]cncc1 + [H], 467
C-H: [CH]=CC=CC(=O)c1ccncc1 + [H], 469
C-C: [CH]=C + [CH]=CC(=O)c1ccncc1, 491